Electron affinities of radicals, calculated (gas phase, 298.15 K, from a machine-learned potential, ±2 kJ/mol)

radical	anion	electron affinity (kJ/mol)
[O]C(=C=O)COC(F)(F)F	O=C=C([O-])COC(F)(F)F	170.3
CCCOC(=O)[CH]NC(C)=O	CCCOC(=O)[CH-]NC(C)=O	159.7
CCCOC(=O)C[N]C(C)=O	CCCOC(=O)C[N-]C(C)=O	285.0
[CH2]C(=O)NCC(=O)OCCC	[CH2-]C(=O)NCC(=O)OCCC	169.7